Calculated positions (nm) and forces (kJ/mol/nm, ±9), a distorted molecule. Atoms in the order of the SMILES, hydrogens last

S[C@@H]1CC[C@@H](Oc2ccccc2)C1

Energy above the relaxed shape: 160.9 kJ/mol

atom,x (nm),y (nm),z (nm),Fx (kJ/mol/nm),Fy (kJ/mol/nm),Fz (kJ/mol/nm)
S1,0.0778,0.0813,0.4433,1166,747,308
C2,0.0554,0.0430,0.2708,-779,-1076,-417
C3,0.1639,-0.0420,0.2073,1982,-715,2303
C4,0.1488,-0.0290,0.0618,2270,2119,-2367
C5,0.0577,0.0913,0.0389,-1728,240,798
O6,-0.0808,0.0476,0.0151,787,118,-1132
C7,-0.1075,-0.0069,-0.1120,4720,1675,1748
C8,-0.0019,-0.0180,-0.2074,-4070,-1626,-3916
C9,-0.0457,-0.0706,-0.3407,-333,496,3566
C10,-0.1801,-0.1212,-0.3599,3037,905,-637
C11,-0.2685,-0.1142,-0.2585,3185,2561,3281
C12,-0.2299,-0.0500,-0.1307,-4932,-2545,-1663
C13,0.0484,0.1597,0.1726,-821,-1788,882
H14,0.2019,0.1474,0.4327,-1286,-706,-2
H15,-0.0384,-0.0196,0.2658,608,893,174
H16,0.1659,-0.1474,0.2425,-145,657,-123
H17,0.2640,0.0014,0.2388,-988,-439,-240
H18,0.1080,-0.1121,0.0122,-332,-1119,-563
H19,0.2509,-0.0007,0.0116,-1650,-873,747
H20,0.0910,0.1695,-0.0272,-47,-280,-1118
H21,0.0937,0.0235,-0.2084,1228,491,695
H22,0.0329,-0.0748,-0.4133,-84,-111,-566
H23,-0.2034,-0.1585,-0.4574,-294,-318,-224
H24,-0.3602,-0.1521,-0.2645,-3507,-1316,-354
H25,-0.3088,-0.0458,-0.0484,1358,72,-1180
H26,-0.0411,0.2142,0.1885,-655,751,-191
H27,0.1336,0.2176,0.1895,1309,1189,190

Bond to hydrogen, length, relaxed length, force on H away from its neighbour:
S1–H14 0.1410 0.1340 -1463
C2–H15 0.1129 0.1092 -1008
C3–H16 0.1111 0.1088 -665
C3–H17 0.1136 0.1092 -1105
C4–H18 0.1050 0.1089 1280
C4–H19 0.1172 0.1089 -1967
C5–H20 0.1077 0.1091 468
C8–H21 0.1042 0.1078 1315
C9–H22 0.1071 0.1081 326
C10–H23 0.1070 0.1079 379
C11–H24 0.0994 0.1081 3758
C12–H25 0.1141 0.1080 -1788
C13–H26 0.1060 0.1086 911
C13–H27 0.1044 0.1093 1759